Computed isomers (gas phase, 298.15 K):

C18H30O4 (±0.9 kcal/mol):

{"isomer": "O=C(O[C@H]1OCCC[C@H]1CO)[C@]12CCCCC[C@H]1CCCC2", "delta_h_relative_to_the_lowest_isomer_listed_kcal_per_mol": 0.0}
{"isomer": "CO[C@H]1CCC[C@@]2(C(=O)CC3CCCCC3)CCO[C@@H]2OC1", "delta_h_relative_to_the_lowest_isomer_listed_kcal_per_mol": 31.9}

C8H8N2 (±0.5 kcal/mol):

{"isomer": "Nc1c[nH]c2ccccc12", "delta_h_relative_to_the_lowest_isomer_listed_kcal_per_mol": 0.0}
{"isomer": "N#Cc1ccc(CN)cc1", "delta_h_relative_to_the_lowest_isomer_listed_kcal_per_mol": 7.5}
{"isomer": "N#Cc1cccc(CN)c1", "delta_h_relative_to_the_lowest_isomer_listed_kcal_per_mol": 7.5}
{"isomer": "CCc1cnccc1C#N", "delta_h_relative_to_the_lowest_isomer_listed_kcal_per_mol": 8.3}
{"isomer": "N#C[C@H]1C=CCC[C@@H]1C#N", "delta_h_relative_to_the_lowest_isomer_listed_kcal_per_mol": 21.7}
{"isomer": "C=C/C=N/c1ccncc1", "delta_h_relative_to_the_lowest_isomer_listed_kcal_per_mol": 28.1}
{"isomer": "C#Cc1ccncc1CN", "delta_h_relative_to_the_lowest_isomer_listed_kcal_per_mol": 45.7}
{"isomer": "C#Cc1cc(C2CC2)[nH]n1", "delta_h_relative_to_the_lowest_isomer_listed_kcal_per_mol": 72.1}

C13H12ClN (±0.2 kcal/mol):

{"isomer": "N#C[C@H]1CCC=C[C@@H]1c1ccc(Cl)cc1", "delta_h_relative_to_the_lowest_isomer_listed_kcal_per_mol": 0.0}
{"isomer": "N#C[C@H]1CCC=C[C@H]1c1ccc(Cl)cc1", "delta_h_relative_to_the_lowest_isomer_listed_kcal_per_mol": 0.6}

C6H8N2O (±0.4 kcal/mol):

{"isomer": "OCCc1cnccn1", "delta_h_relative_to_the_lowest_isomer_listed_kcal_per_mol": 0.0}
{"isomer": "CCc1ccc(O)nn1", "delta_h_relative_to_the_lowest_isomer_listed_kcal_per_mol": 6.0}
{"isomer": "Cc1ccc(CO)nn1", "delta_h_relative_to_the_lowest_isomer_listed_kcal_per_mol": 14.3}
{"isomer": "COc1ccc(C)nn1", "delta_h_relative_to_the_lowest_isomer_listed_kcal_per_mol": 17.1}
{"isomer": "N[C@H]1Cc2conc2C1", "delta_h_relative_to_the_lowest_isomer_listed_kcal_per_mol": 30.1}
{"isomer": "C=Cc1cc(CN)no1", "delta_h_relative_to_the_lowest_isomer_listed_kcal_per_mol": 35.3}
{"isomer": "Nc1cc(C2CC2)no1", "delta_h_relative_to_the_lowest_isomer_listed_kcal_per_mol": 37.5}
{"isomer": "Nc1cc(C2CC2)on1", "delta_h_relative_to_the_lowest_isomer_listed_kcal_per_mol": 38.1}

C11H13FN4OS (±0.8 kcal/mol):

{"isomer": "O=C(Nc1cccnn1)[C@]12NCC[C@H]1C[C@@H](F)S2", "delta_h_relative_to_the_lowest_isomer_listed_kcal_per_mol": 0.0}
{"isomer": "CC[N@]1C[C@@]1(Sc1cnc(C#N)cn1)[C@@H](F)CO", "delta_h_relative_to_the_lowest_isomer_listed_kcal_per_mol": 39.7}
{"isomer": "CO[C@H]1CCS[C@H](F)[C@H]1C#Cc1cc(N)nnn1", "delta_h_relative_to_the_lowest_isomer_listed_kcal_per_mol": 73.9}
{"isomer": "C#Cc1cocc1/N=N/[C@H]1C[C@@H](NCF)S[C@H]1N", "delta_h_relative_to_the_lowest_isomer_listed_kcal_per_mol": 79.7}

C12H9NO (±0.6 kcal/mol):

{"isomer": "COc1cccc2ccc(C#N)cc12", "delta_h_relative_to_the_lowest_isomer_listed_kcal_per_mol": 0.0}
{"isomer": "Cc1ccc(-c2ccc(C#N)cc2)o1", "delta_h_relative_to_the_lowest_isomer_listed_kcal_per_mol": 3.6}
{"isomer": "N#Cc1ccc(C=C=CCC=O)cc1", "delta_h_relative_to_the_lowest_isomer_listed_kcal_per_mol": 39.7}
{"isomer": "C#CC/C(O)=C/c1ccc(C#N)cc1", "delta_h_relative_to_the_lowest_isomer_listed_kcal_per_mol": 46.3}
{"isomer": "C#CCc1cc(-c2ccccc2)on1", "delta_h_relative_to_the_lowest_isomer_listed_kcal_per_mol": 62.3}
{"isomer": "N#Cc1ccc(C#CC[C@H]2CO2)cc1", "delta_h_relative_to_the_lowest_isomer_listed_kcal_per_mol": 63.1}

C9H8N2OS (±0.6 kcal/mol):

{"isomer": "NC(=O)c1cc2cccc(S)c2[nH]1", "delta_h_relative_to_the_lowest_isomer_listed_kcal_per_mol": 0.0}
{"isomer": "N#Cc1cccc(NC(=O)CS)c1", "delta_h_relative_to_the_lowest_isomer_listed_kcal_per_mol": 17.3}
{"isomer": "N#CCNC(=O)c1cccc(S)c1", "delta_h_relative_to_the_lowest_isomer_listed_kcal_per_mol": 22.8}
{"isomer": "CC(=O)c1cc(-c2cccs2)[nH]n1", "delta_h_relative_to_the_lowest_isomer_listed_kcal_per_mol": 34.0}
{"isomer": "C=Cc1cc(Cc2nccs2)on1", "delta_h_relative_to_the_lowest_isomer_listed_kcal_per_mol": 68.3}

C11H14N2O (±0.2 kcal/mol):

{"isomer": "CN(/C=C/c1ccccc1)CC(N)=O", "delta_h_relative_to_the_lowest_isomer_listed_kcal_per_mol": 0.0}
{"isomer": "CN(/C=C\\c1ccccc1)CC(N)=O", "delta_h_relative_to_the_lowest_isomer_listed_kcal_per_mol": 4.1}